Calculated conformers (isolated molecules, atoms numbered as in the SMILES, hydrogens last, machine-learned potential, ±0.1 kcal/mol)

COCc1ccc(CC(C)=O)s1:

conformer: shape | relative energy (kcal/mol)
1: C1-O2-C3-C4 65°; O2-C3-C4-C5 -122°; C6-C7-C8-C9 -107°; C7-C8-C9-C10 47° | 0.00
2: C1-O2-C3-C4 -66°; O2-C3-C4-C5 121°; C6-C7-C8-C9 -74°; C7-C8-C9-C10 -64° | 0.04
3: C1-O2-C3-C4 178°; O2-C3-C4-C5 122°; C6-C7-C8-C9 -69°; C7-C8-C9-C10 -65° | 0.74
4: C1-O2-C3-C4 -67°; O2-C3-C4-C5 -59°; C6-C7-C8-C9 -63°; C7-C8-C9-C10 -71° | 0.92
5: C1-O2-C3-C4 178°; O2-C3-C4-C5 -6°; C6-C7-C8-C9 107°; C7-C8-C9-C10 -50° | 1.44

COCc1ccc(CF)s1:

1: C1-O2-C3-C4 66°; O2-C3-C4-C5 -126°; C6-C7-C8-F9 99° | 0.00
2: C1-O2-C3-C4 -67°; O2-C3-C4-C5 -53°; C6-C7-C8-F9 -101° | 0.77
3: C1-O2-C3-C4 178°; O2-C3-C4-C5 -57°; C6-C7-C8-F9 -103° | 1.64
4: C1-O2-C3-C4 -67°; O2-C3-C4-C5 -53°; C6-C7-C8-F9 4° | 2.29
5: C1-O2-C3-C4 -180°; O2-C3-C4-C5 1°; C6-C7-C8-F9 -2° | 3.08